Bonds broken and formed (computed, isolated molecules, 298.15 K, bond dissociation enthalpies in kcal/mol, from a machine-learned potential, ±0.4 kcal/mol)

CSCC1CO1 + hydrogen bromide (Br) -> bromooxirane (BrC1CO1) + dimethyl sulfide (CSC)
Broken: C-C in CSCC1CO1 88.8, Br-H in hydrogen bromide (Br) 87.2
Formed: C-Br in bromooxirane (BrC1CO1) 74.2, C-H in dimethyl sulfide (CSC) 93.5
ΔH = 176.0 - 167.7 = 8.3 kcal/mol